# Geometry and vibrations, computed (isolated molecules, Å, at the energy minimum)

## CCO[C@H](CCc1ncc(B(O)O)s1)[C@@H]1CCNCN1, C12H22BN3O3S

42
CCO[C@H](CCc1ncc(B(O)O)s1)[C@@H]1CCNCN1
C 2.5711 0.9798 2.2552
H 2.8870 2.7476 -1.1089
H 4.8936 2.5079 0.4266
H -1.8863 -2.6245 2.1399
H 0.8768 0.1392 1.4467
C 1.5914 1.5604 0.1539
H 1.8137 -1.3376 -0.3583
B -3.8974 -3.2321 0.0894
C -3.0240 1.1287 -0.2135
H -5.3315 -3.8308 1.3098
C 2.9665 1.9268 -0.3910
C -1.6078 -2.4652 1.1092
H 1.1748 2.4647 0.6331
S -1.5940 -2.3230 -1.3941
H 0.5117 2.0668 -1.5859
H 2.6197 0.1971 3.0094
H -1.8292 0.6395 -1.9292
C 0.5818 1.1902 -0.9254
O -0.6620 1.0238 -0.2603
O -4.4283 -3.5144 1.3162
C 1.0477 -1.3750 -1.1279
H 3.3954 1.0634 -0.9051
N -0.3562 -1.9963 0.8198
H 1.8589 0.2053 -2.3283
C 0.9201 -0.0087 -1.8133
C -2.4452 -2.7082 0.0513
C 3.8761 2.3269 0.7717
H -3.9187 1.3453 -0.7958
H 4.3654 0.4965 1.4974
H 0.1591 -0.0717 -2.5955
H -2.9931 1.7980 0.6442
H -1.7190 2.3380 -1.4381
H -3.0819 0.1033 0.1480
C -1.7911 1.3094 -1.0645
H 2.1319 1.8784 2.7138
N 3.9140 1.3353 1.8439
H -5.4556 -3.7070 -1.0311
H 3.5105 3.2618 1.2056
N 1.7722 0.5014 1.1355
C -0.2063 -1.8627 -0.4725
H 1.3478 -2.1026 -1.8847
O -4.5599 -3.3756 -1.0973

Harmonic vibrations (cm^-1): 26, 33, 40, 53, 72, 80, 81, 105, 108, 125, 138, 181, 221, 251, 260, 266, 298, 304, 310, 341, 345, 377, 403, 413, 443, 483, 493, 501, 537, 544, 564, 601, 625, 649, 668, 670, 738, 783, 786, 813, 826, 830, 860, 886, 907, 909, 940, 953, 958, 962, 991, 1002, 1025, 1044, 1068, 1082, 1092, 1120, 1125, 1144, 1156, 1162, 1176, 1189, 1201, 1208, 1236, 1250, 1265, 1278, 1288, 1307, 1312, 1346, 1356, 1362, 1369, 1379, 1385, 1385, 1398, 1404, 1407, 1411, 1426, 1445, 1472, 1475, 1482, 1489, 1491, 1495, 1499, 1504, 1507, 1512, 1530, 1561, 2900, 2950, 2964, 2986, 3024, 3027, 3027, 3036, 3046, 3046, 3073, 3079, 3093, 3104, 3127, 3132, 3137, 3221, 3501, 3504, 3881, 3886
Zero-point energy: 935 kJ/mol
Entropy at 298.15 K (vibrations below 60 cm^-1 counted as 60): 621.5 J/(mol K)
Rotational constants (GHz): 0.655, 0.161, 0.154

## CCO[C@H](CCn1cccn1)[C@]1(C)CC[C@@H](S)N1P(C)C, C15H28N3OPS

49
CCO[C@H](CCn1cccn1)[C@]1(C)CC[C@@H](S)N1P(C)C
H -2.5228 0.4065 1.7433
P -0.0621 2.4728 -1.5047
H -0.7029 4.6348 -0.6037
C -2.6113 1.5599 -0.8151
C 0.6446 -1.5569 -2.0148
S -3.4547 2.8886 0.1752
H -0.7645 -1.6309 -3.6350
H -1.7927 4.1802 -1.9237
H -0.0002 0.7901 2.5249
C 2.2086 -0.8873 1.5034
H -1.9259 -1.1059 1.0513
H 0.6128 -2.7267 -3.8127
H 2.2052 0.0763 2.0100
C -0.4537 1.9504 -3.2226
H 3.8546 -4.7453 2.9707
H -2.8442 1.7434 -1.8617
H 2.5486 -0.8635 4.2922
H -2.7755 -0.5418 -1.1322
H 0.8809 -2.2674 0.5822
H 0.1401 -1.3422 1.8672
H 0.6957 1.9777 1.4040
C -0.7569 4.1650 -1.5843
H -0.2745 0.8810 -3.3240
N 3.1276 -3.0641 1.9771
C -0.7793 0.6777 0.4908
C -0.0928 -2.3014 -3.1007
C 0.8180 -1.2700 1.0155
H -4.7132 2.5470 -0.1330
N 2.7358 -1.8626 2.4328
O -0.3134 -1.0125 -1.1264
H -0.6825 -3.1091 -2.6713
H -1.4832 2.1691 -3.5105
H 1.1060 0.2982 -0.4412
N -1.1964 1.6242 -0.5711
C 0.2748 -0.3035 -0.0473
C 3.4845 -3.7396 3.0678
C 3.3153 -2.9723 4.2330
H 1.3245 -2.2316 -1.4833
H 0.2118 2.4800 -3.9056
H 1.2514 -0.7455 -2.4359
C -0.2173 1.4486 1.6832
H 3.5250 -3.2487 5.2501
H -4.0665 0.1010 -0.0894
C 2.8262 -1.7666 3.7774
H -0.9542 2.1819 2.0068
C -3.0111 0.1715 -0.3434
H -0.1464 4.7439 -2.2789
C -2.0916 -0.0494 0.8523
H 2.8976 -0.8249 0.6614

Harmonic vibrations (cm^-1): 23, 27, 30, 44, 54, 58, 69, 91, 98, 113, 130, 144, 170, 182, 190, 210, 222, 234, 240, 248, 271, 277, 291, 303, 312, 319, 323, 341, 369, 409, 439, 476, 503, 542, 591, 596, 632, 671, 674, 691, 712, 723, 756, 760, 778, 824, 825, 831, 842, 868, 876, 895, 911, 913, 921, 933, 946, 960, 972, 986, 1016, 1031, 1039, 1047, 1059, 1066, 1085, 1088, 1111, 1123, 1138, 1148, 1156, 1173, 1191, 1195, 1211, 1239, 1247, 1268, 1294, 1300, 1308, 1310, 1314, 1326, 1327, 1340, 1349, 1362, 1382, 1384, 1391, 1404, 1408, 1417, 1441, 1448, 1458, 1462, 1473, 1478, 1480, 1488, 1492, 1494, 1496, 1504, 1505, 1509, 1513, 1539, 1557, 2683, 2973, 2985, 3022, 3025, 3027, 3028, 3046, 3056, 3066, 3068, 3069, 3093, 3103, 3106, 3107, 3115, 3119, 3121, 3126, 3128, 3130, 3130, 3131, 3131, 3252, 3258, 3280
Zero-point energy: 1105 kJ/mol
Entropy at 298.15 K (vibrations below 60 cm^-1 counted as 60): 690.5 J/(mol K)
Rotational constants (GHz): 0.428, 0.140, 0.127

## CCO[C@H](CCn1cccn1)[C@@]1(C)CC[C@@H](S)N1P(C)C, C15H28N3OPS

49
CCO[C@H](CCn1cccn1)[C@@]1(C)CC[C@@H](S)N1P(C)C
H -2.5863 -3.6579 -1.4797
H 0.8174 3.4181 0.8679
H -3.0111 -4.2595 0.1283
H 1.5898 -2.5726 -0.2553
H -1.4399 -2.6224 1.1665
N -2.7110 0.6321 1.3669
H -0.7692 1.1033 -1.3559
C 2.3754 0.2330 -2.6231
H 2.0503 -1.4250 1.0079
H -4.5205 0.8706 0.2898
H 1.2938 -1.6796 -2.5604
N -2.2834 0.0048 2.4767
H -0.2763 -0.6936 0.9016
C -4.0281 0.4331 1.1407
H -1.3749 -4.4929 -0.5023
C -1.2679 0.4501 -0.6400
S 1.1813 2.6686 -2.5503
H 2.1896 3.5569 1.9671
H 4.3501 1.8269 0.3740
C 2.0005 -1.5818 -0.0708
H 1.0354 3.5071 -1.5208
H -0.9494 1.6440 1.1398
N 1.6270 0.8494 -0.4770
H 4.2013 0.2177 1.1146
H 0.2753 -0.2503 -2.7090
H 3.0133 -1.5375 -0.4728
H -2.6555 -1.8021 0.1894
C 1.1834 -0.6430 -2.2525
C -1.7717 1.3226 0.5031
H 3.3139 -0.2780 -2.4056
C 1.8613 3.1422 1.0134
C 3.8709 1.2541 1.1696
P 2.0312 1.3195 1.1110
H 2.4687 3.5848 0.2216
C -3.3666 -0.5967 2.9658
H 4.1956 1.6622 2.1280
H -2.1223 0.0023 -1.1512
C -0.3224 -0.6751 -0.1948
H -5.5045 -0.7063 2.3135
H -3.2904 -1.1650 3.8767
H -2.2747 2.2067 0.1113
C -2.2188 -3.8060 -0.4657
O -0.7687 -1.9423 -0.6577
C 2.2227 1.4137 -1.6681
H 3.1672 1.9044 -1.4452
C 1.1124 -0.5238 -0.7251
H 2.3862 0.5356 -3.6688
C -1.8035 -2.4892 0.1425
C -4.4970 -0.3632 2.1642

Harmonic vibrations (cm^-1): 29, 33, 46, 59, 64, 75, 83, 90, 100, 121, 133, 150, 181, 189, 206, 211, 222, 235, 241, 258, 264, 272, 288, 293, 308, 336, 348, 368, 400, 404, 422, 469, 493, 550, 569, 624, 634, 663, 674, 682, 704, 710, 731, 758, 823, 824, 838, 840, 847, 864, 875, 892, 900, 908, 922, 931, 937, 958, 962, 975, 989, 997, 1030, 1043, 1047, 1058, 1092, 1097, 1111, 1114, 1130, 1143, 1151, 1175, 1187, 1191, 1217, 1240, 1242, 1259, 1275, 1290, 1310, 1312, 1322, 1323, 1335, 1347, 1351, 1359, 1379, 1390, 1396, 1399, 1407, 1428, 1439, 1449, 1462, 1467, 1476, 1479, 1481, 1483, 1490, 1492, 1493, 1495, 1506, 1507, 1514, 1532, 1554, 2725, 2999, 3003, 3020, 3023, 3030, 3038, 3045, 3049, 3056, 3062, 3074, 3095, 3103, 3104, 3105, 3107, 3113, 3121, 3125, 3125, 3126, 3128, 3129, 3135, 3251, 3258, 3278
Zero-point energy: 1106 kJ/mol
Entropy at 298.15 K (vibrations below 60 cm^-1 counted as 60): 681.5 J/(mol K)
Rotational constants (GHz): 0.378, 0.183, 0.164